Calculated reaction enthalpies from bond strengths (isolated molecules, 298.15 K, bond dissociation enthalpies in kJ/mol, machine-learned potential, ±2 kJ/mol)

O=C(OCC1CC1)C(O)F + [H][H] -> OCF + O=COCC1CC1
Broken: C-C in O=C(OCC1CC1)C(O)F 378.2, H-H in [H][H] 435.4
Formed: C-H in OCF 412.1, C-H in O=COCC1CC1 413.1
ΔH = 813.6 - 825.2 = -11.6 kJ/mol

O=C(OCC1CC1)C(O)O + F -> OC(O)F + O=COCC1CC1
Broken: C-C in O=C(OCC1CC1)C(O)O 377.5, F-H in F 570.3
Formed: C-F in OC(O)F 517.5, C-H in O=COCC1CC1 413.1
ΔH = 947.8 - 930.6 = 17.2 kJ/mol